# Reaction enthalpies from bond strengths, computed (isolated molecules, 298.15 K, bond dissociation enthalpies in kcal/mol, ±0.5 kcal/mol)

O=C(O)CC1CCN=N1 + hydrogen bromide, Br -> O=C(O)Br + CC1CCN=N1; broken C-C in O=C(O)CC1CCN=N1 93.4, Br-H in hydrogen bromide, Br 87.2; formed C-Br in O=C(O)Br 68.8, C-H in CC1CCN=N1 102.1; ΔH 180.6 - 170.9 = 9.7 kcal/mol

Cc1nc(CN)n[nH]1 + bromine, BrBr -> NCBr + Cc1nc(Br)n[nH]1; broken C-C in Cc1nc(CN)n[nH]1 104.0, Br-Br in bromine, BrBr 46.0; formed C-Br in NCBr 68.1, C-Br in Cc1nc(Br)n[nH]1 84.9; ΔH 150.0 - 153.0 = -3.0 kcal/mol

3-carboxypyridine, O=C(O)c1cccnc1 + methane, C -> acetic acid, CC(=O)O + pyridine, c1ccncc1; broken C-C in 3-carboxypyridine, O=C(O)c1cccnc1 106.5, C-H in methane, C 104.7; formed C-C in acetic acid, CC(=O)O 93.8, C-H in pyridine, c1ccncc1 113.1; ΔH 211.2 - 206.9 = 4.3 kcal/mol

CSc1nc(CN)co1 + hydrogen fluoride, F -> NF + CSc1nc(C)co1; broken N-C in CSc1nc(CN)co1 74.2, F-H in hydrogen fluoride, F 136.3; formed N-F in NF 69.7, C-H in CSc1nc(C)co1 90.6; ΔH 210.5 - 160.3 = 50.2 kcal/mol